Bonds broken and formed, computed (gas phase, 298.15 K, bond dissociation enthalpies in kcal/mol, ±0.6 kcal/mol)

CC(=O)Nc1ccc(-c2ccccc2)cc1 + O -> CC(=O)NO + c1ccc(-c2ccccc2)cc1
Broken: N-C in CC(=O)Nc1ccc(-c2ccccc2)cc1 110.0, O-H in O 118.6
Formed: N-O in CC(=O)NO 70.3, C-H in c1ccc(-c2ccccc2)cc1 113.0
ΔH = 228.6 - 183.3 = 45.3 kcal/mol

CCC1CN(OC(C)=O)CCO1 + CCl -> CC + CC(=O)ON1CCOC(CCl)C1
Broken: C-C in CCC1CN(OC(C)=O)CCO1 90.2, C-Cl in CCl 83.6
Formed: C-C in CC 90.0, C-Cl in CC(=O)ON1CCOC(CCl)C1 84.8
ΔH = 173.8 - 174.8 = -1.0 kcal/mol